Torsional profiles of C=NCCC#N (computed, gas phase, the rest relaxed at each angle, atoms numbered as in the SMILES, hydrogens last, ±0.4 kJ/mol):

C1-N2-C3-C4 angle (degrees): energy (kJ/mol)
0: 9.7
30: 13.8
60: 13.7
90: 5.1
120: 0.0
150: 2.1
180: 5.9
210: 2.1
240: 0.0
270: 5.1
300: 13.7
330: 13.8